Dissociation curves, computed (isolated molecules, molecules kept rigid in the shapes that they have in contact, zero with the same shapes far apart, ±0.1 kcal/mol)

**CS(N)(=O)=O and CN(C)C (trimethylamine), H···N**

| distance (Å) | energy (kcal/mol) |
| --- | --- |
| 1.48 | -4.3 |
| 1.68 | -9.9 |
| 1.88 | -11.1 |
| 2.08 | -10.4 |
| 2.28 | -9.0 |
| 2.58 | -6.8 |
| 2.88 | -4.9 |
| 3.38 | -2.8 |
| 3.88 | -1.6 |
| 4.88 | -0.6 |
| 5.88 | -0.3 |
| 7.88 | -0.1 |

**[OH-] (hydroxide) and NN (hydrazine), O···H**

| distance (Å) | energy (kcal/mol) |
| --- | --- |
| 1.50 | -19.9 |
| 1.70 | -26.1 |
| 1.90 | -27.5 |
| 2.10 | -26.6 |
| 2.30 | -24.7 |
| 2.60 | -21.1 |
| 2.90 | -17.6 |
| 3.40 | -12.9 |
| 3.90 | -9.6 |
| 4.90 | -5.7 |
| 5.90 | -3.7 |
| 7.90 | -1.9 |

**CS(C)(=O)=O (dimethyl sulfone) and OCCO (ethylene glycol), O···H**

| distance (Å) | energy (kcal/mol) |
| --- | --- |
| 1.48 | -5.0 |
| 1.68 | -10.7 |
| 1.88 | -11.9 |
| 2.08 | -11.2 |
| 2.28 | -9.9 |
| 2.58 | -7.7 |
| 2.88 | -5.8 |
| 3.38 | -3.6 |
| 3.88 | -2.3 |
| 4.88 | -1.0 |
| 5.88 | -0.5 |
| 7.88 | -0.2 |

**C[S@@](=O)C#[N+][O-] and CS (methanethiol), S···S**

| distance (Å) | energy (kcal/mol) |
| --- | --- |
| 3.31 | -2.9 |
| 3.51 | -4.4 |
| 3.71 | -4.7 |
| 3.91 | -4.5 |
| 4.11 | -4.1 |
| 4.41 | -3.3 |
| 4.71 | -2.6 |
| 5.21 | -1.7 |
| 5.71 | -1.1 |
| 6.71 | -0.5 |
| 7.71 | -0.3 |
| 9.71 | -0.1 |

**C[C@@H](F)C#N and CCl (chloromethane), C···Cl**

| distance (Å) | energy (kcal/mol) |
| --- | --- |
| 3.04 | -2.7 |
| 3.24 | -4.4 |
| 3.44 | -4.8 |
| 3.64 | -4.5 |
| 3.84 | -4.1 |
| 4.14 | -3.3 |
| 4.44 | -2.6 |
| 4.94 | -1.7 |
| 5.44 | -1.1 |
| 6.44 | -0.6 |
| 7.44 | -0.3 |
| 9.44 | -0.1 |

**ClCl (chlorine) and CC(C)C (isobutane), Cl···C**

| distance (Å) | energy (kcal/mol) |
| --- | --- |
| 3.33 | -0.7 |
| 3.53 | -1.6 |
| 3.73 | -1.8 |
| 3.93 | -1.7 |
| 4.13 | -1.5 |
| 4.43 | -1.1 |
| 4.73 | -0.8 |
| 5.23 | -0.5 |
| 5.73 | -0.3 |
| 6.73 | -0.1 |
| 7.73 | 0.0 |
| 9.73 | 0.0 |